Calculated isomers (isolated molecules, 298.15 K):

**C8H12F3NO4 (±0.011 eV)**

isomer: relative enthalpy (eV)
CCO[C@@]1([N+](=O)[O-])CC[C@H](OC(F)(F)F)C1: 0.044
CCO[C@@]1([N+](=O)[O-])CC[C@@H](OC(F)(F)F)C1: 0.000

**C8H13ClN2O (±0.02 eV)**

C=C[C@@H]1C[C@H](/C=N/O)NC[C@@H]1Cl: 1.460
CC(=O)[C@@H]1C[C@H]2[C@@H](NCN)[C@@]12Cl: 1.248
C=C[C@@H](CCl)N/C=C\NC(C)=O: 0.050
CC(C)[C@@H]1CNCO[C@@]1(Cl)C#N: 0.042
C=C[C@@H](N/C=C/CCl)NC(C)=O: 0.000

**C14H25NO (±0.011 eV)**

OC/C=C\[C@@H]1CCCCN[C@@H]2CCCC[C@@H]12: 0.270
OC/C=C/[C@@H]1CCCCN[C@@H]2CCCC[C@H]12: 0.141
OC/C=C/[C@@H]1CCCCN[C@H]2CCCC[C@@H]12: 0.063
OC/C=C/[C@@H]1CCCCN[C@H]2CCCC[C@H]12: 0.000